**Reaction thermochemistry, computed (isolated molecules, 298.15 K, from a machine-learned potential, ±0.7 kcal/mol)**

{"reaction": "C=Cc1nc(C#N)cc(SC)n1 + Br → CSc1cc(C#N)nc(C(C)Br)n1", "delta_h_kcal_per_mol": -15.4}
{"reaction": "C=Cc1nc(C#N)cc(SC)n1 + ClCl → C=Cc1nc(C#N)cc(SCCl)n1 + Cl", "delta_h_kcal_per_mol": -25.0}
{"reaction": "C=Cc1nc(C#N)cc(SC)n1 + O → C=Cc1nc(SC)cc(C(N)=O)n1", "delta_h_kcal_per_mol": -24.8}
{"reaction": "C=Cc1nc(C#N)cc(SC)n1 + Br → CSc1cc(C#N)nc(CCBr)n1", "delta_h_kcal_per_mol": -15.3}
{"reaction": "Nc1cc(O)ccn1 + ClCl → Nc1nccc(O)c1Cl + Cl", "delta_h_kcal_per_mol": -30.7}
{"reaction": "Nc1cc(O)ccn1 + O[N+](=O)[O-] → Nc1cc(O)cc([N+](=O)[O-])n1 + O", "delta_h_kcal_per_mol": -29.6}
{"reaction": "Nc1cc(O)ccn1 + ClCl → Nc1cc(O)c(Cl)cn1 + Cl", "delta_h_kcal_per_mol": -29.6}
{"reaction": "Nc1cc(O)ccn1 + O[N+](=O)[O-] → Nc1nccc(O)c1[N+](=O)[O-] + O", "delta_h_kcal_per_mol": -34.7}
{"reaction": "C=CCNC(=O)NC(C)C + BrBr → CC(C)NC(=O)NCC(Br)CBr", "delta_h_kcal_per_mol": -30.6}
{"reaction": "C=CCNC(=O)NC(C)C + O → C=CCNC(=O)O + CC(C)N", "delta_h_kcal_per_mol": 3.2}
{"reaction": "C=CCNC(=O)NC(C)C + O → C=CCN + CC(C)NC(=O)O", "delta_h_kcal_per_mol": 3.0}
{"reaction": "C=CCNC(=O)NC(C)C + Cl → CC(C)NC(=O)NCCCCl", "delta_h_kcal_per_mol": -15.5}
{"reaction": "COCc1cccc(CCC(=O)O)c1 + ClCl → COCc1ccc(Cl)c(CCC(=O)O)c1 + Cl", "delta_h_kcal_per_mol": -30.3}
{"reaction": "COCc1cccc(CCC(=O)O)c1 + C → CCCc1cccc(COC)c1 + O=CO", "delta_h_kcal_per_mol": 10.0}
{"reaction": "COCc1cccc(CCC(=O)O)c1 + ClCl → O=C(O)CCc1cccc(COCCl)c1 + Cl", "delta_h_kcal_per_mol": -32.9}
{"reaction": "COCc1cccc(CCC(=O)O)c1 + CO → COCc1cccc(CCC(=O)OC)c1 + O", "delta_h_kcal_per_mol": -5.2}